## Computed conformers (gas phase, atoms numbered as in the SMILES, hydrogens last, machine-learned potential, ±0.004 eV)

### C=CC[C@H]1N[C@H]1C#N

| conformer | shape | ΔE (eV) |
| --- | --- | --- |
| 1 | C1-C2-C3-C4 -114°; C2-C3-C4-N5 -157° | 0.000 |
| 2 | C1-C2-C3-C4 -6°; C2-C3-C4-N5 76° | 0.001 |
| 3 | C1-C2-C3-C4 114°; C2-C3-C4-N5 -161° | 0.005 |
| 4 | C1-C2-C3-C4 117°; C2-C3-C4-N5 79° | 0.009 |
| 5 | C1-C2-C3-C4 113°; C2-C3-C4-N5 -157° | 0.016 |

### CN(C)CC(=O)OCCc1ccccc1

| conformer | shape | ΔE (eV) |
| --- | --- | --- |
| 1 | C1-N2-C4-C5 -61°; N2-C4-C5-O6 -79°; C4-C5-O7-C8 -172°; C5-O7-C8-C9 164°; O7-C8-C9-C10 -62° | 0.000 |
| 2 | C1-N2-C4-C5 70°; N2-C4-C5-O6 5°; C4-C5-O7-C8 -177°; C5-O7-C8-C9 82°; O7-C8-C9-C10 178° | 0.015 |
| 3 | C1-N2-C4-C5 70°; N2-C4-C5-O6 3°; C4-C5-O7-C8 -179°; C5-O7-C8-C9 -82°; O7-C8-C9-C10 -179° | 0.016 |
| 4 | C1-N2-C4-C5 -167°; N2-C4-C5-O6 -2°; C4-C5-O7-C8 -176°; C5-O7-C8-C9 75°; O7-C8-C9-C10 53° | 0.021 |
| 5 | C1-N2-C4-C5 167°; N2-C4-C5-O6 -1°; C4-C5-O7-C8 175°; C5-O7-C8-C9 -74°; O7-C8-C9-C10 -50° | 0.021 |

### COC(=O)[C@H]1C(=O)NC(=O)[C@H]1c1ccco1

| conformer | shape | ΔE (eV) |
| --- | --- | --- |
| 1 | C1-O2-C3-O4 -3°; O2-C3-C5-C6 148°; C9-C11-C12-C13 29° | 0.000 |
| 2 | C1-O2-C3-O4 3°; O2-C3-C5-C6 -47°; C9-C11-C12-C13 11° | 0.007 |
| 3 | C1-O2-C3-O4 3°; O2-C3-C5-C6 -59°; C9-C11-C12-C13 -8° | 0.018 |
| 4 | C1-O2-C3-O4 -3°; O2-C3-C5-C6 150°; C9-C11-C12-C13 -144° | 0.067 |